**Computed conformers (isolated molecules, atoms numbered as in the SMILES, hydrogens last, from a machine-learned potential, ±0.1 kcal/mol)**

CO/C(CC(C)C)=N\CB(O)O

conformer,shape,energy above the lowest (kcal/mol)
1,C1-O2-C3-C4 21°; O2-C3-C4-C5 75°; C3-C4-C5-C6 66°; C3-N8-C9-B10 178°; N8-C9-B10-O11 180°; hydrogen bond O12-H···N8 2.11 Å,0.00
2,C1-O2-C3-C4 -4°; O2-C3-C4-C5 175°; C3-C4-C5-C6 -72°; C3-N8-C9-B10 -85°; N8-C9-B10-O11 177°,3.26
3,C1-O2-C3-C4 -14°; O2-C3-C4-C5 -101°; C3-C4-C5-C6 61°; C3-N8-C9-B10 -82°; N8-C9-B10-O11 169°,4.02
4,C1-O2-C3-C4 -22°; O2-C3-C4-C5 -98°; C3-C4-C5-C6 -175°; C3-N8-C9-B10 -71°; N8-C9-B10-O11 -2°,7.71

CS(=O)(=O)[C@H](N)C(=O)O

conformer,shape,energy above the lowest (kcal/mol)
1,C1-S2-C5-N6 177°; S2-C5-N6-H14 -40°; S2-C5-C7-O8 -48°; C5-C7-O9-H16 -1°; hydrogen bond O9-H···N6 1.94 Å,0.00
2,C1-S2-C5-N6 -159°; S2-C5-N6-H14 -80°; S2-C5-C7-O8 106°; C5-C7-O9-H16 177°,0.81
3,C1-S2-C5-N6 64°; S2-C5-N6-H14 45°; S2-C5-C7-O8 84°; C5-C7-O9-H16 177°,0.87
4,C1-S2-C5-N6 -63°; S2-C5-N6-H14 175°; S2-C5-C7-O8 138°; C5-C7-O9-H16 13°; hydrogen bond O9-H···O4 1.83 Å,1.12

16
CS(=O)(=O)[C@H](N)C(=O)O conformer 1, 0.00 kcal/mol
C 1.065 1.078 1.620
S 0.629 -0.467 0.903
O 0.041 -1.288 1.923
O 1.733 -0.970 0.136
C -0.705 -0.183 -0.298
N -1.002 -1.449 -0.931
C -0.355 0.886 -1.336
O 0.104 1.953 -1.038
O -0.652 0.540 -2.584
H 1.775 0.822 2.404
H 1.506 1.717 0.865
H 0.175 1.529 2.049
H -1.567 0.171 0.266
H -0.139 -1.956 -1.107
H -1.577 -2.026 -0.334
H -1.030 -0.358 -2.536

16
CS(=O)(=O)[C@H](N)C(=O)O conformer 2, 0.81 kcal/mol
C -0.426 1.470 -1.418
S -0.077 1.140 0.279
O -1.083 1.790 1.072
O 1.312 1.396 0.526
C -0.388 -0.657 0.508
N -0.614 -0.951 1.885
C 0.807 -1.430 0.000
O 1.617 -1.961 0.702
O 0.858 -1.431 -1.346
H 0.256 0.903 -2.042
H -0.266 2.539 -1.540
H -1.463 1.218 -1.622
H -1.265 -0.877 -0.103
H 0.268 -1.003 2.379
H -1.201 -0.244 2.309
H 1.666 -1.902 -1.589

16
CS(=O)(=O)[C@H](N)C(=O)O conformer 3, 0.87 kcal/mol
C 0.414 1.510 -1.070
S 0.896 -0.185 -0.954
O 0.615 -0.809 -2.216
O 2.208 -0.252 -0.380
C -0.276 -0.945 0.221
N -1.633 -0.938 -0.231
C -0.175 -0.245 1.556
O -0.768 0.772 1.809
O 0.645 -0.870 2.401
H -0.615 1.572 -1.410
H 1.082 1.934 -1.816
H 0.546 1.996 -0.109
H 0.119 -1.959 0.296
H -1.691 -1.218 -1.201
H -2.051 -0.026 -0.105
H 0.683 -0.339 3.207

16
CS(=O)(=O)[C@H](N)C(=O)O conformer 4, 1.12 kcal/mol
C 1.897 -0.032 -1.105
S 0.328 -0.722 -0.712
O 0.520 -1.954 -0.011
O -0.491 -0.693 -1.902
C -0.397 0.459 0.431
N 0.440 0.510 1.597
C -1.885 0.136 0.705
O -2.315 0.218 1.820
O -2.653 -0.145 -0.343
H 1.751 0.916 -1.615
H 2.368 -0.754 -1.769
H 2.462 0.084 -0.186
H -0.371 1.416 -0.096
H 0.093 1.228 2.219
H 0.357 -0.366 2.100
H -2.103 -0.300 -1.133

CC(=O)NCC(=O)[C@H](C=O)[C@@H](C)C1CCC1

conformer,shape,energy above the lowest (kcal/mol)
1,C1-C2-N4-C5 177°; C2-N4-C5-C6 -179°; N4-C5-C6-O7 4°; C5-C6-C8-C9 -131°; C6-C8-C9-O10 156°,0.00
2,C1-C2-N4-C5 178°; C2-N4-C5-C6 -98°; N4-C5-C6-O7 -143°; C5-C6-C8-C9 -152°; C6-C8-C9-O10 140°,0.39
3,C1-C2-N4-C5 179°; C2-N4-C5-C6 -87°; N4-C5-C6-O7 -167°; C5-C6-C8-C9 -73°; C6-C8-C9-O10 1°,0.42
4,C1-C2-N4-C5 176°; C2-N4-C5-C6 -141°; N4-C5-C6-O7 -17°; C5-C6-C8-C9 31°; C6-C8-C9-O10 16°,2.38